Computed isomers (gas phase, 298.15 K)

C6H7ClN2 (±0.8 kJ/mol)

isomer            ΔH relative to the lowest isomer listed (kJ/mol)
N#CC/C=C\C=N/CCl  24
N#CC/C=C/C=N\CCl  11
N#CC/C=C/C=N/CCl  0
N#CC/C=C\C=N\CCl  9

C10H14OS (±0.9 kJ/mol)

isomer                      ΔH relative to the lowest isomer listed (kJ/mol)
OCC[C@@H]1CC[C@@H]1c1cccs1  12
OCC[C@@H]1CC[C@H]1c1cccs1   0

C15H30N4O3S2 (±4 kJ/mol)

isomer                                                              ΔH relative to the lowest isomer listed (kJ/mol)
CC(C)(C)[C@@]1(S(=O)(=O)N[C@@]23NCCC[C@H]2COCN3)CCSCN1              11
CCN(O)[C@@H](C[C@@H]1CCCS[C@@H]1O)[C@@H]1S[C@](N)(C(N)=O)C[C@H]1NC  0